Enthalpies of isomers of C10H14N8OS (computed, isolated molecules, 298.15 K, from a machine-learned potential, ±0.3 kcal/mol):

isomer	relative enthalpy (kcal/mol)
NN[C@H]1C[C@H](Sc2nnon2)[C@@H]2c3cn[nH]c3[C@H](N)[C@H]21	9.9
NN[C@H]1C[C@H](Sc2nnon2)[C@@H]2c3cn[nH]c3[C@@H](N)[C@@H]21	0.0
NN[C@H]1C[C@H](Sc2nnon2)[C@@H]2c3cn[nH]c3[C@H](N)[C@@H]21	0.5
NN[C@H]1C[C@H](Sc2nnon2)[C@@H]2c3cn[nH]c3[C@@H](N)[C@H]21	11.4